Computed proton affinity by substituent (gas phase, 298.15 K, from a machine-learned potential, ±0.6 kcal/mol):

substituent: molecule, product, proton affinity (kcal/mol)
acetamido: CC(=O)Nc1cccnc1P(C)(C)=O, CC(=O)Nc1ccc[nH+]c1P(C)(C)=O, 219.8
acetoxy: CC(=O)Oc1cccnc1P(C)(C)=O, CC(=O)Oc1ccc[nH+]c1P(C)(C)=O, 226.3
H: CP(C)(=O)c1ccccn1 (2-dimethylphosphorylpyridine), CP(C)(=O)c1cccc[nH+]1, 226.5
tert-butyl: CC(C)(C)c1cccnc1P(C)(C)=O, CC(C)(C)c1ccc[nH+]c1P(C)(C)=O, 229.3
acetyl: CC(=O)c1cccnc1P(C)(C)=O, CC(=O)c1ccc[nH+]c1P(C)(C)=O, 230.0
aminomethyl: CP(C)(=O)c1ncccc1CN, CP(C)(=O)c1[nH+]cccc1CN, 230.4
ethynyl: C#Cc1cccnc1P(C)(C)=O, C#Cc1ccc[nH+]c1P(C)(C)=O, 230.9
methylthio: CSc1cccnc1P(C)(C)=O, CSc1ccc[nH+]c1P(C)(C)=O, 232.5